# Enthalpies of isomers (computed, gas phase, 298.15 K, ±0.3 kcal/mol)

## C4H7NO

{"isomer": "CCCN=C=O", "delta_h_relative_to_the_lowest_isomer_listed_kcal_per_mol": 0.0}
{"isomer": "C[C@@H](O)CC#N", "delta_h_relative_to_the_lowest_isomer_listed_kcal_per_mol": 5.3}
{"isomer": "C/N=C/C(C)=O", "delta_h_relative_to_the_lowest_isomer_listed_kcal_per_mol": 16.2}
{"isomer": "C/C=N/CC=O", "delta_h_relative_to_the_lowest_isomer_listed_kcal_per_mol": 21.9}
{"isomer": "N[C@@H]1C[C@H]1C=O", "delta_h_relative_to_the_lowest_isomer_listed_kcal_per_mol": 27.2}
{"isomer": "C1C[C@@H]2O[C@@H]2N1", "delta_h_relative_to_the_lowest_isomer_listed_kcal_per_mol": 29.7}
{"isomer": "N[C@@H]1C=C(O)C1", "delta_h_relative_to_the_lowest_isomer_listed_kcal_per_mol": 35.9}
{"isomer": "O=CC1CNC1", "delta_h_relative_to_the_lowest_isomer_listed_kcal_per_mol": 35.9}
{"isomer": "C#CC[C@@H](N)O", "delta_h_relative_to_the_lowest_isomer_listed_kcal_per_mol": 39.0}
{"isomer": "CN(C)C=C=O", "delta_h_relative_to_the_lowest_isomer_listed_kcal_per_mol": 41.2}
{"isomer": "OCC[C@@H]1C=N1", "delta_h_relative_to_the_lowest_isomer_listed_kcal_per_mol": 52.2}
{"isomer": "C=C/C=N/OC", "delta_h_relative_to_the_lowest_isomer_listed_kcal_per_mol": 58.9}

## C7H17NO2S2

{"isomer": "CSCS(=O)(=O)NCC(C)(C)C", "delta_h_relative_to_the_lowest_isomer_listed_kcal_per_mol": 0.0}
{"isomer": "CSCNS(=O)(=O)CC(C)(C)C", "delta_h_relative_to_the_lowest_isomer_listed_kcal_per_mol": 2.2}
{"isomer": "CN(C)[C@@H](CS)CCS(C)(=O)=O", "delta_h_relative_to_the_lowest_isomer_listed_kcal_per_mol": 17.6}

## C17H28N2O

{"isomer": "CCO[C@@H]1[C@@H]2c3nc[nH]c3CCC[C@H]2CC[C@@H]1C(C)C", "delta_h_relative_to_the_lowest_isomer_listed_kcal_per_mol": 0.0}
{"isomer": "CCO[C@@H]1[C@@H]2c3nc[nH]c3CCC[C@@H]2CC[C@H]1C(C)C", "delta_h_relative_to_the_lowest_isomer_listed_kcal_per_mol": 1.0}
{"isomer": "CCO[C@@H]1[C@H]2c3nc[nH]c3CCC[C@@H]2CC[C@H]1C(C)C", "delta_h_relative_to_the_lowest_isomer_listed_kcal_per_mol": 1.0}
{"isomer": "CCO[C@@H]1[C@H]2c3nc[nH]c3CCC[C@@H]2CC[C@@H]1C(C)C", "delta_h_relative_to_the_lowest_isomer_listed_kcal_per_mol": 2.9}

## C5H5FN2

{"isomer": "Cc1ncc(F)cn1", "delta_h_relative_to_the_lowest_isomer_listed_kcal_per_mol": 0.0}
{"isomer": "FCc1ncccn1", "delta_h_relative_to_the_lowest_isomer_listed_kcal_per_mol": 3.7}
{"isomer": "C=Cc1c[nH]c(F)n1", "delta_h_relative_to_the_lowest_isomer_listed_kcal_per_mol": 8.6}
{"isomer": "C=Cc1nc(F)c[nH]1", "delta_h_relative_to_the_lowest_isomer_listed_kcal_per_mol": 9.0}
{"isomer": "N#CC(C#N)CCF", "delta_h_relative_to_the_lowest_isomer_listed_kcal_per_mol": 14.2}